Conformers (calculated, gas phase, atoms numbered as in the SMILES, hydrogens last, ±0.004 eV):

**NC(N)(/C=N\O)c1cn[nH]n1**

| conformer | shape | ΔE (eV) |
| --- | --- | --- |
| 1 | H12-N1-C2-N3 -78°; N1-C2-N3-H14 68°; N1-C2-C4-N5 -60°; C4-N5-O6-H17 180°; N1-C2-C7-C8 140°; hydrogen bond N1-H···O6 2.24 Å; hydrogen bond N3-H···O6 2.21 Å | 0.000 |
| 2 | H12-N1-C2-N3 -56°; N1-C2-N3-H14 -53°; N1-C2-C4-N5 175°; C4-N5-O6-H17 178°; N1-C2-C7-C8 -104°; hydrogen bond N3-H···O6 2.24 Å | 0.011 |
| 3 | H12-N1-C2-N3 68°; N1-C2-N3-H14 40°; N1-C2-C4-N5 58°; C4-N5-O6-H17 -180°; N1-C2-C7-C8 -122°; hydrogen bond N1-H···O6 2.17 Å | 0.053 |
| 4 | H12-N1-C2-N3 -174°; N1-C2-N3-H14 -180°; N1-C2-C4-N5 175°; C4-N5-O6-H17 179°; N1-C2-C7-C8 -136°; hydrogen bond N3-H···O6 2.17 Å | 0.079 |
| 5 | H12-N1-C2-N3 72°; N1-C2-N3-H14 -72°; N1-C2-C4-N5 43°; C4-N5-O6-H17 -18°; N1-C2-C7-C8 -104°; hydrogen bond O6-H···N1 1.83 Å | 0.087 |

19
NC(N)(/C=N\O)c1cn[nH]n1 conformer 1, 0.000 eV
N 0.34 -0.76 -1.49
C 0.39 -0.07 -0.21
N 1.53 -0.47 0.60
C 0.43 1.45 -0.36
N 1.32 2.15 -0.96
O 2.35 1.34 -1.49
C -0.86 -0.43 0.56
C -1.03 -0.71 1.92
N -2.32 -0.95 2.15
N -2.87 -0.79 0.95
N -2.05 -0.48 -0.04
H 1.00 -0.34 -2.13
H -0.59 -0.68 -1.89
H 2.38 -0.14 0.16
H 1.57 -1.48 0.60
H -0.37 2.05 0.05
H 2.92 1.98 -1.91
H -0.29 -0.75 2.70
H -3.85 -0.92 0.81

19
NC(N)(/C=N\O)c1cn[nH]n1 conformer 2, 0.011 eV
N 0.54 2.06 -0.42
C -0.05 0.72 -0.50
N 0.26 0.24 -1.84
C -1.53 0.90 -0.24
N -2.44 0.00 -0.31
O -1.90 -1.26 -0.63
C 0.55 -0.24 0.49
C 1.47 -1.28 0.32
N 1.75 -1.80 1.51
N 1.02 -1.08 2.34
N 0.28 -0.13 1.80
H 1.53 1.97 -0.63
H 0.47 2.39 0.54
H -0.05 0.94 -2.50
H -0.27 -0.61 -2.02
H -1.90 1.89 -0.02
H -2.67 -1.82 -0.61
H 1.92 -1.65 -0.58
H 1.02 -1.25 3.33

19
NC(N)(/C=N\O)c1cn[nH]n1 conformer 3, 0.053 eV
N -0.22 -1.35 -1.32
C -0.71 -0.28 -0.45
N -1.74 0.50 -1.12
C -1.36 -0.91 0.77
N -0.84 -1.70 1.63
O 0.51 -1.98 1.35
C 0.36 0.70 -0.03
C 0.84 1.10 1.22
N 1.79 2.01 1.05
N 1.86 2.12 -0.27
N 1.04 1.37 -0.97
H 0.27 -0.92 -2.10
H 0.44 -1.92 -0.82
H -2.34 -0.14 -1.64
H -1.31 1.12 -1.80
H -2.39 -0.66 0.96
H 0.74 -2.58 2.06
H 0.55 0.78 2.20
H 2.51 2.75 -0.71

19
NC(N)(/C=N\O)c1cn[nH]n1 conformer 4, 0.079 eV
N -1.79 1.20 -0.06
C -0.42 0.77 -0.23
N 0.41 1.88 0.21
C -0.08 0.46 -1.69
N 1.04 0.15 -2.20
O 2.07 0.11 -1.24
C -0.25 -0.50 0.57
C 0.78 -0.92 1.43
N 0.48 -2.12 1.91
N -0.68 -2.39 1.34
N -1.17 -1.47 0.53
H -2.43 0.44 -0.25
H -1.99 1.97 -0.68
H 1.39 1.66 0.11
H 0.19 2.09 1.17
H -0.89 0.50 -2.40
H 2.83 -0.15 -1.77
H 1.69 -0.43 1.70
H -1.17 -3.25 1.52

**COC(=O)/C=C/[C@H](C=O)[C@@H]1CO1**

| conformer | shape | ΔE (eV) |
| --- | --- | --- |
| 1 | C1-O2-C3-O4 0°; O2-C3-C5-C6 -179°; C5-C6-C7-C8 -130°; C6-C7-C8-O9 -2°; C6-C7-C10-C11 -97° | 0.000 |
| 2 | C1-O2-C3-O4 0°; O2-C3-C5-C6 -179°; C5-C6-C7-C8 -118°; C6-C7-C8-O9 149°; C6-C7-C10-C11 157° | 0.002 |
| 3 | C1-O2-C3-O4 0°; O2-C3-C5-C6 180°; C5-C6-C7-C8 100°; C6-C7-C8-O9 116°; C6-C7-C10-C11 150° | 0.003 |
| 4 | C1-O2-C3-O4 1°; O2-C3-C5-C6 3°; C5-C6-C7-C8 -129°; C6-C7-C8-O9 -3°; C6-C7-C10-C11 -97° | 0.014 |
| 5 | C1-O2-C3-O4 0°; O2-C3-C5-C6 179°; C5-C6-C7-C8 130°; C6-C7-C8-O9 64°; C6-C7-C10-C11 -98° | 0.031 |

**O=[N+]([O-])c1nocc1/N=C/c1nnc(/C=N\O)nc1F**

| conformer | shape | ΔE (eV) |
| --- | --- | --- |
| 1 | O1-N2-C4-N5 36°; C7-C8-N9-C10 -153°; N9-C10-C11-N12 -176°; N13-C14-C15-N16 -180°; C15-N16-O17-H24 0°; hydrogen bond O17-H···N18 1.82 Å | 0.000 |
| 2 | O1-N2-C4-N5 -143°; C7-C8-N9-C10 -150°; N9-C10-C11-N12 -174°; N13-C14-C15-N16 -175°; C15-N16-O17-H24 179° | 0.049 |
| 3 | O1-N2-C4-N5 -35°; C7-C8-N9-C10 150°; N9-C10-C11-N12 176°; N13-C14-C15-N16 -1°; C15-N16-O17-H24 180° | 0.082 |
| 4 | O1-N2-C4-N5 -145°; C7-C8-N9-C10 -150°; N9-C10-C11-N12 -173°; N13-C14-C15-N16 9°; C15-N16-O17-H24 179° | 0.083 |
| 5 | O1-N2-C4-N5 -148°; C7-C8-N9-C10 49°; N9-C10-C11-N12 -178°; N13-C14-C15-N16 10°; C15-N16-O17-H24 179° | 0.104 |

**O=[N+]([O-])c1nocc1/N=C\c1nnc(/C=N/O)nc1F**

| conformer | shape | ΔE (eV) |
| --- | --- | --- |
| 1 | O1-N2-C4-N5 -154°; C7-C8-N9-C10 -142°; N9-C10-C11-N12 20°; N13-C14-C15-N16 180°; C15-N16-O17-H24 -180° | 0.000 |
| 2 | O1-N2-C4-N5 23°; C7-C8-N9-C10 -141°; N9-C10-C11-N12 21°; N13-C14-C15-N16 0°; C15-N16-O17-H24 179° | 0.055 |
| 3 | O1-N2-C4-N5 22°; C7-C8-N9-C10 62°; N9-C10-C11-N12 -138°; N13-C14-C15-N16 179°; C15-N16-O17-H24 -180° | 0.106 |

**O=C(Nc1cnc[nH]1)c1c[nH]nn1**

| conformer | shape | ΔE (eV) |
| --- | --- | --- |
| 1 | O1-C2-N3-C4 0°; C2-N3-C4-C5 179°; O1-C2-C9-C10 0°; hydrogen bond N8-H···O1 2.05 Å | 0.000 |
| 2 | O1-C2-N3-C4 0°; C2-N3-C4-C5 0°; O1-C2-C9-C10 0° | 0.231 |

19
O=C(Nc1cnc[nH]1)c1c[nH]nn1 conformer 1, 0.000 eV
O -1.55 -0.66 0.03
C -0.68 0.20 0.04
N 0.65 -0.05 -0.02
C 1.22 -1.32 -0.10
C 2.53 -1.72 -0.17
N 2.58 -3.09 -0.22
C 1.34 -3.50 -0.18
N 0.46 -2.46 -0.11
C -1.00 1.64 0.10
C -2.24 2.22 0.17
N -1.96 3.54 0.21
N -0.63 3.77 0.17
N -0.05 2.61 0.11
H 1.27 0.75 -0.01
H 3.41 -1.11 -0.19
H 1.01 -4.52 -0.21
H -0.54 -2.45 -0.06
H -3.23 1.82 0.19
H -2.59 4.32 0.26

19
O=C(Nc1cnc[nH]1)c1c[nH]nn1 conformer 2, 0.231 eV
O -0.02 0.02 1.89
C -0.37 0.27 0.75
N 0.26 -0.18 -0.37
C 1.39 -0.99 -0.35
C 2.14 -1.53 0.66
N 3.17 -2.27 0.11
C 3.04 -2.17 -1.18
N 1.96 -1.40 -1.52
C -1.55 1.11 0.45
C -2.40 1.72 1.33
N -3.29 2.35 0.53
N -3.02 2.14 -0.77
N -1.96 1.39 -0.82
H -0.15 0.10 -1.25
H 1.99 -1.43 1.71
H 3.67 -2.62 -1.93
H 1.66 -1.18 -2.45
H -2.43 1.75 2.41
H -4.08 2.91 0.78

**CO[C@H]1O[C@H](NO)[C@H](C(F)(F)F)[C@@]2([C@H](O)NN)OC[C@]12C**

| conformer | shape | ΔE (eV) |
| --- | --- | --- |
| 1 | C1-O2-C3-O4 68°; O4-C5-N6-O7 139°; C5-N6-O7-H28 112°; C5-C8-C9-F10 61°; C8-C13-C14-O15 -148° | 0.000 |
| 2 | C1-O2-C3-O4 70°; O4-C5-N6-O7 71°; C5-N6-O7-H28 -103°; C5-C8-C9-F10 -61°; C8-C13-C14-O15 -150°; O2 on C3 equatorial; N6 on C5 axial; C9 on C8 equatorial; C14 on C13 axial; O18 on C13 equatorial; C19 on C20 equatorial; C21 on C20 axial | 0.027 |
| 3 | C1-O2-C3-O4 70°; O4-C5-N6-O7 140°; C5-N6-O7-H28 115°; C5-C8-C9-F10 61°; C8-C13-C14-O15 -150° | 0.051 |
| 4 | C1-O2-C3-O4 66°; O4-C5-N6-O7 70°; C5-N6-O7-H28 124°; C5-C8-C9-F10 170°; C8-C13-C14-O15 89°; hydrogen bond O15-H···O18 2.02 Å | 0.117 |
| 5 | C1-O2-C3-O4 70°; O4-C5-N6-O7 68°; C5-N6-O7-H28 124°; C5-C8-C9-F10 171°; C8-C13-C14-O15 -143°; O2 on C3 equatorial; N6 on C5 axial; C9 on C8 equatorial; C14 on C13 axial; O18 on C13 equatorial; C19 on C20 equatorial; C21 on C20 axial | 0.148 |